Computed tautomeric equilibria (gas phase, 298.15 K, ±0.4 to 0.9 kcal/mol)

tautomer A,tautomer B,ΔH (A to B) (kcal/mol),ΔG (A to B) (kcal/mol),B at equilibrium (%)
O=CC1C=CC2=CCCCC2=C1S(=O)(=O)c1nc[nH]n1,O=Cc1ccc2c(c1S(=O)(=O)c1ncn[nH]1)CCCC2,-23.0,-22.5,>99
O=CC1C=CC2=CCCCC2=C1S(=O)(=O)c1nnc[nH]1,O=Cc1ccc2c(c1S(=O)(=O)c1ncn[nH]1)CCCC2,-23.6,-23.5,>99
O=Cc1ccc2c(c1S(=O)(=O)c1nnc[nH]1)CCCC2,O=Cc1ccc2c(c1S(=O)(=O)c1ncn[nH]1)CCCC2,-3.9,-3.9,>99
O=S(=O)(c1ncn[nH]1)c1c2c(ccc1=CO)=CCCC2,O=Cc1ccc2c(c1S(=O)(=O)c1ncn[nH]1)CCCC2,-21.5,-21.8,>99
C=C(O)c1ccnc(C(=C)O)n1,CC(=O)c1ccnc(C(C)=O)n1,-11.4,-13.0,>99
C=C(O)c1nccc(C(C)=O)n1,CC(=O)c1ccnc(C(C)=O)n1,-4.0,-4.9,>99
C=C(O)c1ccnc(C(C)=O)n1,CC(=O)c1ccnc(C(C)=O)n1,-6.8,-7.7,>99
CCC(C)CC=CO,CCC(C)CCC=O,-7.9,-8.7,>99
CCCC(O)=C(C)C,CCCC(=O)C(C)C,-11.3,-10.8,>99
CCC=C(O)C(C)C,CCCC(=O)C(C)C,-11.1,-11.0,>99